**Computed conformers of C=CC[C@@H](OC(F)(F)F)c1ccccc1 (isolated molecules, atoms numbered as in the SMILES, hydrogens last, ±0.004 eV)**

conformer: shape, ΔE (eV)
1: C1-C2-C3-C4 -114°; C2-C3-C4-O5 -180°; C3-C4-O5-C6 -146°; C4-O5-C6-F7 -175°; C3-C4-C10-C11 106°, 0.000
2: C1-C2-C3-C4 122°; C2-C3-C4-O5 64°; C3-C4-O5-C6 -147°; C4-O5-C6-F7 -176°; C3-C4-C10-C11 105°, 0.001
3: C1-C2-C3-C4 113°; C2-C3-C4-O5 174°; C3-C4-O5-C6 -145°; C4-O5-C6-F7 65°; C3-C4-C10-C11 104°, 0.019
4: C1-C2-C3-C4 113°; C2-C3-C4-O5 -63°; C3-C4-O5-C6 -139°; C4-O5-C6-F7 -175°; C3-C4-C10-C11 -95°, 0.034
5: C1-C2-C3-C4 4°; C2-C3-C4-O5 69°; C3-C4-O5-C6 -157°; C4-O5-C6-F7 -179°; C3-C4-C10-C11 103°, 0.053